# Calculated acidities of FC(F)c1cnn[nH]1 (isolated molecules, 298.15 K, from a machine-learned potential, ±1.9 kJ/mol)

ion formed: atom, deprotonation enthalpy (kJ/mol)
- FC(F)c1cnn[n-]1: N, 1387